## Conformers of NC[C@H](CC=O)C(=O)O, calculated (isolated molecules, atoms numbered as in the SMILES, hydrogens last, ±0.1 kcal/mol)

conformer,shape,relative energy (kcal/mol)
1,H10-N1-C2-C3 -167°; N1-C2-C3-C4 -168°; C2-C3-C4-C5 75°; C3-C4-C5-O6 2°; C2-C3-C7-O8 140°; hydrogen bond O9-H···N1 1.78 Å,0.00
2,H10-N1-C2-C3 -166°; N1-C2-C3-C4 -172°; C2-C3-C4-C5 168°; C3-C4-C5-O6 -46°; C2-C3-C7-O8 138°; hydrogen bond O9-H···N1 1.79 Å,1.32
3,H10-N1-C2-C3 163°; N1-C2-C3-C4 55°; C2-C3-C4-C5 53°; C3-C4-C5-O6 -92°; C2-C3-C7-O8 -141°; hydrogen bond O9-H···N1 1.80 Å,1.84
4,H10-N1-C2-C3 -73°; N1-C2-C3-C4 -64°; C2-C3-C4-C5 171°; C3-C4-C5-O6 -2°; C2-C3-C7-O8 98°,2.30
5,H10-N1-C2-C3 -77°; N1-C2-C3-C4 70°; C2-C3-C4-C5 -74°; C3-C4-C5-O6 101°; C2-C3-C7-O8 -151°; hydrogen bond N1-H···O6 2.26 Å; hydrogen bond O9-H···N1 1.74 Å,2.92